Calculated conformers (gas phase, atoms numbered as in the SMILES, hydrogens last, ±0.004 eV):

**CO[C@H]1[C@H]2CC[C@@H]2CC[C@H](OC)[C@@H]1[C@@H]([C@H]1OCCS1)N(C)C**

| conformer | shape | relative energy (eV) |
| --- | --- | --- |
| 1 | C1-O2-C3-C4 91°; C9-C10-O11-C12 72°; C10-C13-C14-C15 -43°; C13-C14-C15-O16 81°; C13-C14-N20-C21 81° | 0.000 |
| 2 | C1-O2-C3-C4 93°; C9-C10-O11-C12 74°; C10-C13-C14-C15 -59°; C13-C14-C15-O16 95°; C13-C14-N20-C21 179° | 0.048 |
| 3 | C1-O2-C3-C4 91°; C9-C10-O11-C12 71°; C10-C13-C14-C15 -53°; C13-C14-C15-O16 85°; C13-C14-N20-C21 -162° | 0.050 |
| 4 | C1-O2-C3-C4 92°; C9-C10-O11-C12 72°; C10-C13-C14-C15 -35°; C13-C14-C15-O16 177°; C13-C14-N20-C21 -58° | 0.060 |
| 5 | C1-O2-C3-C4 93°; C9-C10-O11-C12 66°; C10-C13-C14-C15 -63°; C13-C14-C15-O16 -46°; C13-C14-N20-C21 56° | 0.090 |

**CO[C@H]1[C@H]2CC[C@@H]2CC[C@@H](OC)[C@H]1[C@@H]([C@@H]1OCCS1)N(C)C**

| conformer | shape | relative energy (eV) |
| --- | --- | --- |
| 1 | C1-O2-C3-C4 99°; C9-C10-O11-C12 -76°; C10-C13-C14-C15 -172°; C13-C14-C15-O16 169°; C13-C14-N20-C21 149° | 0.000 |
| 2 | C1-O2-C3-C4 106°; C9-C10-O11-C12 -154°; C10-C13-C14-C15 49°; C13-C14-C15-O16 -147°; C13-C14-N20-C21 180° | 0.060 |
| 3 | C1-O2-C3-C4 108°; C9-C10-O11-C12 -77°; C10-C13-C14-C15 48°; C13-C14-C15-O16 -150°; C13-C14-N20-C21 -178° | 0.062 |
| 4 | C1-O2-C3-C4 -62°; C9-C10-O11-C12 -76°; C10-C13-C14-C15 -173°; C13-C14-C15-O16 178°; C13-C14-N20-C21 155° | 0.122 |
| 5 | C1-O2-C3-C4 109°; C9-C10-O11-C12 -148°; C10-C13-C14-C15 69°; C13-C14-C15-O16 -34°; C13-C14-N20-C21 -176° | 0.217 |

**CO[C@H]1[C@H](O)CCCN1C=O**

| conformer | shape | relative energy (eV) |
| --- | --- | --- |
| 1 | C1-O2-C3-C4 171°; C3-C4-O5-H17 177°; C8-N9-C10-O11 174° | 0.000 |
| 2 | C1-O2-C3-C4 162°; C3-C4-O5-H17 55°; C8-N9-C10-O11 -12° | 0.034 |
| 3 | C1-O2-C3-C4 83°; C3-C4-O5-H17 -56°; C8-N9-C10-O11 -9° | 0.044 |
| 4 | C1-O2-C3-C4 170°; C3-C4-O5-H17 61°; C8-N9-C10-O11 9° | 0.099 |
| 5 | C1-O2-C3-C4 159°; C3-C4-O5-H17 -176°; C8-N9-C10-O11 -11° | 0.183 |

**CC(=O)OCOC(=O)CC=[N+]=[N-]**

| conformer | shape | relative energy (eV) |
| --- | --- | --- |
| 1 | C1-C2-O4-C5 178°; C2-O4-C5-O6 -82°; O4-C5-O6-C7 -81°; C5-O6-C7-O8 -3°; O6-C7-C9-C10 -179° | 0.000 |
| 2 | C1-C2-O4-C5 178°; C2-O4-C5-O6 -83°; O4-C5-O6-C7 -82°; C5-O6-C7-O8 -3°; O6-C7-C9-C10 178° | 0.001 |
| 3 | C1-C2-O4-C5 -178°; C2-O4-C5-O6 80°; O4-C5-O6-C7 -172°; C5-O6-C7-O8 -4°; O6-C7-C9-C10 178° | 0.034 |
| 4 | C1-C2-O4-C5 -176°; C2-O4-C5-O6 174°; O4-C5-O6-C7 -79°; C5-O6-C7-O8 -3°; O6-C7-C9-C10 179° | 0.039 |
| 5 | C1-C2-O4-C5 178°; C2-O4-C5-O6 -81°; O4-C5-O6-C7 178°; C5-O6-C7-O8 3°; O6-C7-C9-C10 -178° | 0.039 |

**CC(C)(C)c1cc(O)cc(C(=O)O)c1**

| conformer | shape | relative energy (eV) |
| --- | --- | --- |
| 1 | C1-C2-C5-C6 0°; C6-C7-O8-H25 180°; C9-C10-C11-O12 0°; C10-C11-O13-H27 180° | 0.000 |
| 2 | C1-C2-C5-C6 0°; C6-C7-O8-H25 180°; C9-C10-C11-O12 -180°; C10-C11-O13-H27 180° | 0.009 |
| 3 | C1-C2-C5-C6 180°; C6-C7-O8-H25 180°; C9-C10-C11-O12 180°; C10-C11-O13-H27 180° | 0.012 |
| 4 | C1-C2-C5-C6 0°; C6-C7-O8-H25 0°; C9-C10-C11-O12 0°; C10-C11-O13-H27 -180° | 0.033 |
| 5 | C1-C2-C5-C6 -4°; C6-C7-O8-H25 -179°; C9-C10-C11-O12 -20°; C10-C11-O13-H27 -7° | 0.245 |

**C[P@](CBr)c1c([N+](=O)[O-])ccc(SCS)c1Cl**

| conformer | shape | relative energy (eV) |
| --- | --- | --- |
| 1 | C1-P2-C3-Br4 -162°; C1-P2-C5-C6 -117°; C5-C6-N7-O8 -139°; C11-C12-S13-C14 -113°; C12-S13-C14-S15 55° | 0.000 |
| 2 | C1-P2-C3-Br4 70°; C1-P2-C5-C6 11°; C5-C6-N7-O8 -124°; C11-C12-S13-C14 -111°; C12-S13-C14-S15 59° | 0.010 |
| 3 | C1-P2-C3-Br4 71°; C1-P2-C5-C6 11°; C5-C6-N7-O8 57°; C11-C12-S13-C14 108°; C12-S13-C14-S15 -61° | 0.012 |
| 4 | C1-P2-C3-Br4 -159°; C1-P2-C5-C6 -116°; C5-C6-N7-O8 40°; C11-C12-S13-C14 -111°; C12-S13-C14-S15 61° | 0.017 |
| 5 | C1-P2-C3-Br4 70°; C1-P2-C5-C6 11°; C5-C6-N7-O8 -123°; C11-C12-S13-C14 -110°; C12-S13-C14-S15 60° | 0.018 |